Conformers, calculated (isolated molecules, atoms numbered as in the SMILES, hydrogens last, from a machine-learned potential, ±0.1 kcal/mol)

Cc1cnccc1N[C@H](CCn1cccc1)[C@@H]1CCCC[C@H]1S

conformer: shape | relative energy (kcal/mol)
1: C6-C7-N8-C9 -20°; C7-N8-C9-C10 -69°; N8-C9-C10-C11 153°; C9-C10-C11-N12 -69°; C10-C11-N12-C13 -75°; C9 on C17 equatorial; S23 on C22 equatorial | 0.00
2: C6-C7-N8-C9 -27°; C7-N8-C9-C10 -100°; N8-C9-C10-C11 67°; C9-C10-C11-N12 -176°; C10-C11-N12-C13 -78°; C9 on C17 equatorial; S23 on C22 equatorial | 0.89
3: C6-C7-N8-C9 -9°; C7-N8-C9-C10 -75°; N8-C9-C10-C11 -65°; C9-C10-C11-N12 60°; C10-C11-N12-C13 58°; C9 on C17 equatorial; S23 on C22 equatorial | 2.05
4: C6-C7-N8-C9 -16°; C7-N8-C9-C10 -67°; N8-C9-C10-C11 151°; C9-C10-C11-N12 -65°; C10-C11-N12-C13 -78°; C9 on C17 equatorial; S23 on C22 equatorial | 2.56
5: C6-C7-N8-C9 9°; C7-N8-C9-C10 -134°; N8-C9-C10-C11 -179°; C9-C10-C11-N12 -173°; C10-C11-N12-C13 -91°; C9 on C17 equatorial; S23 on C22 equatorial | 2.61

Cc1cnccc1N[C@H](CCn1cccc1)[C@@H]1CCCC[C@@H]1S

1: C6-C7-N8-C9 -10°; C7-N8-C9-C10 -132°; N8-C9-C10-C11 68°; C9-C10-C11-N12 -77°; C10-C11-N12-C13 116° | 0.00
2: C6-C7-N8-C9 -140°; C7-N8-C9-C10 179°; N8-C9-C10-C11 63°; C9-C10-C11-N12 57°; C10-C11-N12-C13 -112°; C9 on C17 axial; S23 on C22 equatorial | 0.25
3: C6-C7-N8-C9 15°; C7-N8-C9-C10 -136°; N8-C9-C10-C11 66°; C9-C10-C11-N12 60°; C10-C11-N12-C13 61° | 0.53
4: C6-C7-N8-C9 -17°; C7-N8-C9-C10 -76°; N8-C9-C10-C11 170°; C9-C10-C11-N12 -49°; C10-C11-N12-C13 -61° | 1.41
5: C6-C7-N8-C9 11°; C7-N8-C9-C10 -86°; N8-C9-C10-C11 -64°; C9-C10-C11-N12 177°; C10-C11-N12-C13 93° | 3.09

C=CCCSC[C@H]1CO1

1: C1-C2-C3-C4 113°; C2-C3-C4-S5 174°; C3-C4-S5-C6 64°; C4-S5-C6-C7 59°; S5-C6-C7-C8 -154° | 0.00
2: C1-C2-C3-C4 -131°; C2-C3-C4-S5 52°; C3-C4-S5-C6 56°; C4-S5-C6-C7 64°; S5-C6-C7-C8 -151° | 0.22
3: C1-C2-C3-C4 119°; C2-C3-C4-S5 63°; C3-C4-S5-C6 65°; C4-S5-C6-C7 60°; S5-C6-C7-C8 -154° | 0.30
4: C1-C2-C3-C4 -118°; C2-C3-C4-S5 -179°; C3-C4-S5-C6 176°; C4-S5-C6-C7 65°; S5-C6-C7-C8 -153° | 0.81
5: C1-C2-C3-C4 -126°; C2-C3-C4-S5 63°; C3-C4-S5-C6 172°; C4-S5-C6-C7 68°; S5-C6-C7-C8 -152° | 0.96

C[C@H](Cc1ccc(C#N)cc1)OC(=O)CCl

1: C1-C2-C3-C4 175°; C2-C3-C4-C5 88°; C1-C2-O12-C13 -84°; C2-O12-C13-O14 1°; O12-C13-C15-Cl16 51° | 0.00
2: C1-C2-C3-C4 73°; C2-C3-C4-C5 -103°; C1-C2-O12-C13 -157°; C2-O12-C13-O14 0°; O12-C13-C15-Cl16 179° | 0.11
3: C1-C2-C3-C4 179°; C2-C3-C4-C5 -79°; C1-C2-O12-C13 -83°; C2-O12-C13-O14 -3°; O12-C13-C15-Cl16 -74° | 0.28
4: C1-C2-C3-C4 -58°; C2-C3-C4-C5 -79°; C1-C2-O12-C13 -83°; C2-O12-C13-O14 1°; O12-C13-C15-Cl16 49° | 0.38
5: C1-C2-C3-C4 -180°; C2-C3-C4-C5 -79°; C1-C2-O12-C13 -86°; C2-O12-C13-O14 2°; O12-C13-C15-Cl16 -177° | 0.44

CNc1ccc(NC(C)=O)c(/N=C/C2CC2)c1

1: C1-N2-C3-C4 18°; C5-C6-N7-C8 5°; C6-N7-C8-C9 179°; C6-C11-N12-C13 143°; N12-C13-C14-C15 145° | 0.00
2: C1-N2-C3-C4 -17°; C5-C6-N7-C8 5°; C6-N7-C8-C9 179°; C6-C11-N12-C13 144°; N12-C13-C14-C15 146° | 0.05
3: C1-N2-C3-C4 163°; C5-C6-N7-C8 5°; C6-N7-C8-C9 -180°; C6-C11-N12-C13 146°; N12-C13-C14-C15 -35° | 0.21
4: C1-N2-C3-C4 162°; C5-C6-N7-C8 -8°; C6-N7-C8-C9 -179°; C6-C11-N12-C13 -146°; N12-C13-C14-C15 -33° | 0.28
5: C1-N2-C3-C4 -18°; C5-C6-N7-C8 -1°; C6-N7-C8-C9 177°; C6-C11-N12-C13 -143°; N12-C13-C14-C15 -25° | 0.37

CNc1ccc(NC(C)=O)c(/N=C\C2CC2)c1

1: C1-N2-C3-C4 -163°; C5-C6-N7-C8 -5°; C6-N7-C8-C9 175°; C6-C11-N12-C13 -130°; N12-C13-C14-C15 -141° | 0.00
2: C1-N2-C3-C4 18°; C5-C6-N7-C8 4°; C6-N7-C8-C9 -176°; C6-C11-N12-C13 129°; N12-C13-C14-C15 -152° | 0.10
3: C1-N2-C3-C4 18°; C5-C6-N7-C8 9°; C6-N7-C8-C9 -180°; C6-C11-N12-C13 127°; N12-C13-C14-C15 -150° | 0.11
4: C1-N2-C3-C4 163°; C5-C6-N7-C8 -9°; C6-N7-C8-C9 -180°; C6-C11-N12-C13 -131°; N12-C13-C14-C15 -138° | 0.14
5: C1-N2-C3-C4 17°; C5-C6-N7-C8 -8°; C6-N7-C8-C9 180°; C6-C11-N12-C13 -129°; N12-C13-C14-C15 -141° | 0.35